Relaxed molecules, computed positions (Å). Atoms in the order of the SMILES, hydrogens last

# CC(=O)C(=S)Cc1ccc([N+](=O)[O-])cc1

atom	x (Å)	y (Å)	z (Å)
C1	-1.512	-3.319	-0.747
C2	-1.862	-1.882	-0.501
O3	-2.278	-1.151	-1.376
C4	-1.708	-1.309	0.899
S5	-1.532	-2.272	2.191
C6	-1.735	0.194	0.978
C7	-0.407	0.754	0.521
C8	-0.235	1.222	-0.782
C9	0.993	1.722	-1.196
C10	2.040	1.738	-0.290
N11	3.341	2.269	-0.720
O12	3.435	2.672	-1.870
O13	4.248	2.273	0.099
C14	1.906	1.274	1.009
C15	0.672	0.779	1.407
H16	-0.499	-3.523	-0.407
H17	-2.174	-3.969	-0.179
H18	-1.607	-3.520	-1.809
H19	-1.928	0.485	2.008
H20	-2.529	0.567	0.333
H21	-1.065	1.188	-1.472
H22	1.145	2.094	-2.196
H23	2.749	1.308	1.681
H24	0.543	0.411	2.416

Bonds of each atom but hydrogen, with their lengths:
C1: C2 1.499, H16 1.088, H17 1.088, H18 1.085
C2: C1 1.499, O3 1.214, C4 1.521
O3: C2 1.214
C4: C2 1.521, S5 1.621, C6 1.505
S5: C4 1.621
C6: C4 1.505, C7 1.512, H19 1.088, H20 1.089
C7: C6 1.512, C8 1.395, C15 1.396
C8: C7 1.395, C9 1.389, H21 1.080
C9: C8 1.389, C10 1.385, H22 1.078
C10: C9 1.385, N11 1.470, C14 1.386
N11: C10 1.470, O12 1.222, O13 1.222
O12: N11 1.222
O13: N11 1.222
C14: C10 1.386, C15 1.388, H23 1.079
C15: C7 1.396, C14 1.388, H24 1.082

# O=C(O)C/C=C\C=C/OC(F)(F)F

atom	x (Å)	y (Å)	z (Å)
O1	-1.957	0.862	2.341
C2	-2.453	1.180	1.292
O3	-3.724	0.878	0.962
C4	-1.746	1.916	0.183
C5	-1.370	0.963	-0.924
C6	-0.299	0.155	-0.895
C7	0.632	0.063	0.214
C8	1.721	-0.706	0.211
O9	2.028	-1.469	-0.905
C10	3.159	-2.194	-0.822
F11	3.305	-2.849	-1.956
F12	4.234	-1.431	-0.627
F13	3.121	-3.075	0.179
H14	-4.084	0.371	1.701
H15	-2.407	2.688	-0.203
H16	-0.867	2.385	0.615
H17	-2.026	0.927	-1.784
H18	-0.111	-0.485	-1.747
H19	0.439	0.612	1.124
H20	2.405	-0.790	1.041

Bonds of each atom but hydrogen, with their lengths:
O1: C2 1.203
C2: O1 1.203, O3 1.347, C4 1.507
O3: C2 1.347, H14 0.966
C4: C2 1.507, C5 1.508, H15 1.087, H16 1.086
C5: C4 1.508, C6 1.342, H17 1.082
C6: C5 1.342, C7 1.451, H18 1.082
C7: C6 1.451, C8 1.333, H19 1.080
C8: C7 1.333, O9 1.386, H20 1.079
O9: C8 1.386, C10 1.346
C10: O9 1.346, F11 1.318, F12 1.333, F13 1.334
F11: C10 1.318
F12: C10 1.333
F13: C10 1.334